Enthalpies of homolysis (computed, gas phase, 298.15 K, machine-learned potential, ±0.02 eV)

CP(C)CC(F)[SiH3]

bond	radicals formed	enthalpy of homolysis (eV)
C-F	CP(C)C[CH][SiH3] + fluorine atom, [F]	4.522
C-H	[CH2]P(C)CC(F)[SiH3] + hydrogen atom, [H]	4.241
C-H	CP(C)[CH]C(F)[SiH3] + hydrogen atom, [H]	4.074
Si-H	CP(C)CC(F)[SiH2] + hydrogen atom, [H]	4.013
C-H	CP(C)C[C](F)[SiH3] + hydrogen atom, [H]	3.933
C-C	[CH2]P(C)C + F[CH][SiH3]	3.485
C-Si	CP(C)C[CH]F + [SiH3]	3.439
C-P	methyl radical, [CH3] + C[P]CC(F)[SiH3]	3.247
C-P	C[P]C + [CH2]C(F)[SiH3]	3.100

CS(=O)(=O)C(F)CCN

bond	radicals formed	enthalpy of homolysis (eV)
C-F	CS(=O)(=O)[CH]CCN + fluorine atom, [F]	4.780
C-H	[CH2]S(=O)(=O)C(F)CCN + hydrogen atom, [H]	4.548
N-H	CS(=O)(=O)C(F)CC[NH] + hydrogen atom, [H]	4.344
C-H	CS(=O)(=O)C(F)[CH]CN + hydrogen atom, [H]	4.336
C-H	CS(=O)(=O)[C](F)CCN + hydrogen atom, [H]	4.320
C-C	CS(=O)(=O)[CH]F + [CH2]CN	4.166
C-H	CS(=O)(=O)C(F)C[CH]N + hydrogen atom, [H]	4.012
C-N	[CH2]CC(F)S(C)(=O)=O + amino radical, [NH2]	3.788
C-C	[CH2]C(F)S(C)(=O)=O + [CH2]N	3.669
C-S	methyl radical, [CH3] + NCCC(F)[S](=O)=O	3.147
C-S	C[S](=O)=O + NCC[CH]F	3.034

CS(=O)C(F)CC#N

bond	radicals formed	enthalpy of homolysis (eV)
C-C	[CH2]C(F)S(C)=O + [C]#N	5.082
C-F	CS(=O)[CH]CC#N + fluorine atom, [F]	4.715
C-H	[CH2]S(=O)C(F)CC#N + hydrogen atom, [H]	4.386
C-H	CS(=O)[C](F)CC#N + hydrogen atom, [H]	4.307
C-H	CS(=O)C(F)[CH]C#N + hydrogen atom, [H]	4.069
C-C	CS(=O)[CH]F + [CH2]C#N	3.621
C-S	methyl radical, [CH3] + N#CCC(F)[S]=O	2.416
C-S	C[S]=O + N#CC[CH]F	2.244